**Computed bond strengths of N#Cc1ccc(C(=C=O)CCC(=O)O)cc1 (gas phase, 298.15 K, machine-learned potential, ±0.6 kcal/mol)**

| bond | radicals formed | bond dissociation enthalpy (kcal/mol) |
| --- | --- | --- |
| C-C | [CH2]C(=C=O)c1ccc(C#N)cc1 + [CH2]C(=O)O | 77.3 |
| C-C | N#Cc1ccc([C]=C=O)cc1 + [CH2]CC(=O)O | 86.9 |
| C-H | N#Cc1ccc(C(=C=O)[CH]CC(=O)O)cc1 + hydrogen atom, [H] | 91.7 |
| C-C | [CH2]CC(=C=O)c1ccc(C#N)cc1 + O=[C]O | 93.8 |
| C-H | N#Cc1ccc(C(=C=O)C[CH]C(=O)O)cc1 + hydrogen atom, [H] | 94.9 |
| C-C | N#Cc1cc[c]cc1 + O=C=[C]CCC(=O)O | 107.4 |
| C-O | N#Cc1ccc(C(=C=O)CC[C]=O)cc1 + hydroxyl radical, [OH] | 110.3 |
| O-H | N#Cc1ccc(C(=C=O)CCC([O])=O)cc1 + hydrogen atom, [H] | 111.0 |
| C-H | N#Cc1c[c]c(C(=C=O)CCC(=O)O)cc1 + hydrogen atom, [H] | 112.5 |
| C-H | N#Cc1[c]cc(C(=C=O)CCC(=O)O)cc1 + hydrogen atom, [H] | 114.3 |
| C-C | [C]#N + O=C=C(CCC(=O)O)c1cc[c]cc1 | 135.0 |